Tautomers, calculated (isolated molecules, 298.15 K, ±2 kJ/mol):

tautomer A            tautomer B            ΔH (A to B) (kJ/mol)  ΔG (A to B) (kJ/mol)  B at equilibrium (%)
CC(=O)CC(CO)c1ccncc1  C=C(O)CC(CO)c1ccncc1  49.3                  51.8                  <1
CC(=O)CC(CO)c1ccncc1  CC(O)=CC(CO)c1ccncc1  33.4                  35.8                  <1